**Computed geometry (gas phase, Å, at the energy minimum)**

O=CC/C(=N\O)c1cccs1, C7H7NO2S

Rotational constants (GHz): 1.445, 0.728, 0.506

18
C7H7NO2S
O -0.662 -2.962 -0.744
C -0.032 -2.445 0.144
C 1.057 -1.423 -0.089
C 0.725 -0.146 0.633
N 1.099 0.122 1.832
O 1.868 -0.912 2.380
C -0.114 0.841 -0.034
C -0.782 0.689 -1.225
C -1.541 1.836 -1.574
C -1.431 2.830 -0.644
S -0.417 2.387 0.661
H -0.230 -2.689 1.202
H 1.989 -1.818 0.314
H 1.158 -1.254 -1.158
H 2.090 -0.560 3.245
H -0.747 -0.215 -1.814
H -2.138 1.916 -2.469
H -1.893 3.803 -0.659

O=CC/C(Br)=N/O, C3H4BrNO2

Rotational constants (GHz): 2.449, 1.234, 0.865

11
C3H4BrNO2
O -0.874 0.260 2.836
C -0.497 0.539 1.728
C -0.830 -0.291 0.504
C 0.315 -0.359 -0.450
Br 1.867 -1.237 0.173
N 0.226 0.180 -1.596
O 1.369 0.057 -2.365
H 0.100 1.448 1.537
H -1.133 -1.284 0.827
H -1.663 0.191 -0.013
H 1.118 0.497 -3.182

O=CC/C(Br)=N\O, C3H4BrNO2

Rotational constants (GHz): 2.118, 1.210, 0.810

11
C3H4BrNO2
O -0.386 -2.009 1.786
C 0.063 -1.263 0.956
C -0.476 0.136 0.721
C -0.604 0.413 -0.743
Br -2.268 0.079 -1.550
N 0.316 0.808 -1.528
O 1.517 0.989 -0.819
H 0.913 -1.553 0.318
H 0.251 0.839 1.134
H -1.428 0.243 1.231
H 2.103 1.318 -1.505

O=[N+]([O-])/C(CBr)=N/O, C2H3BrN2O3

Rotational constants (GHz): 1.882, 0.990, 0.722

11
C2H3BrN2O3
O 0.544 -1.115 2.051
N -0.194 -1.292 1.091
O -1.001 -2.189 0.964
C -0.060 -0.299 0.000
C 0.699 0.935 0.291
Br -0.455 2.192 1.227
N -0.632 -0.642 -1.083
O -0.485 0.322 -2.055
H 1.536 0.738 0.947
H 1.002 1.412 -0.631
H -0.953 -0.062 -2.802

O=[N+]([O-])/C(CBr)=N\O, C2H3BrN2O3

Rotational constants (GHz): 2.465, 0.824, 0.727

11
C2H3BrN2O3
O 2.048 0.759 0.135
N 1.319 -0.211 0.154
O 1.643 -1.371 0.370
C -0.122 0.002 -0.085
C -1.030 -0.371 1.020
Br -0.728 0.774 2.561
N -0.572 0.425 -1.194
O 0.418 0.663 -2.124
H -0.841 -1.386 1.352
H -2.057 -0.239 0.704
H -0.079 0.955 -2.893